## Bond strengths, computed (gas phase, 298.15 K, some bonds left out, machine-learned potential, ±0.5 kcal/mol)

### CC(=O)CBCCl

{"bond": "B-H", "radicals_formed": "CC(=O)C[B]CCl + hydrogen atom, [H]", "bond_dissociation_enthalpy_kcal_per_mol": 103.4}
{"bond": "C-B", "radicals_formed": "[BH]CC(C)=O + [CH2]Cl", "bond_dissociation_enthalpy_kcal_per_mol": 101.6}
{"bond": "C-B", "radicals_formed": "[CH2]C(C)=O + [BH]CCl", "bond_dissociation_enthalpy_kcal_per_mol": 99.2}
{"bond": "C-H", "radicals_formed": "[CH2]C(=O)CBCCl + hydrogen atom, [H]", "bond_dissociation_enthalpy_kcal_per_mol": 97.3}
{"bond": "C-H", "radicals_formed": "CC(=O)[CH]BCCl + hydrogen atom, [H]", "bond_dissociation_enthalpy_kcal_per_mol": 92.0}
{"bond": "C-H", "radicals_formed": "CC(=O)CB[CH]Cl + hydrogen atom, [H]", "bond_dissociation_enthalpy_kcal_per_mol": 86.9}
{"bond": "C-C", "radicals_formed": "methyl radical, [CH3] + O=[C]CBCCl", "bond_dissociation_enthalpy_kcal_per_mol": 84.4}
{"bond": "C-C", "radicals_formed": "acetyl radical, C[C]=O + [CH2]BCCl", "bond_dissociation_enthalpy_kcal_per_mol": 76.4}
{"bond": "C-Cl", "radicals_formed": "[CH2]BCC(C)=O + chlorine atom, [Cl]", "bond_dissociation_enthalpy_kcal_per_mol": 75.9}

### CC(=O)CBc1cccs1

{"bond": "C-B", "radicals_formed": "[BH]CC(C)=O + [c]1cccs1", "bond_dissociation_enthalpy_kcal_per_mol": 130.5}
{"bond": "C-H", "radicals_formed": "CC(=O)CBc1cc[c]s1 + hydrogen atom, [H]", "bond_dissociation_enthalpy_kcal_per_mol": 116.9}
{"bond": "C-H", "radicals_formed": "CC(=O)CBc1c[c]cs1 + hydrogen atom, [H]", "bond_dissociation_enthalpy_kcal_per_mol": 115.8}
{"bond": "C-H", "radicals_formed": "CC(=O)CBc1[c]ccs1 + hydrogen atom, [H]", "bond_dissociation_enthalpy_kcal_per_mol": 115.0}
{"bond": "B-H", "radicals_formed": "CC(=O)C[B]c1cccs1 + hydrogen atom, [H]", "bond_dissociation_enthalpy_kcal_per_mol": 104.4}
{"bond": "C-B", "radicals_formed": "[CH2]C(C)=O + [BH]c1cccs1", "bond_dissociation_enthalpy_kcal_per_mol": 98.4}
{"bond": "C-H", "radicals_formed": "[CH2]C(=O)CBc1cccs1 + hydrogen atom, [H]", "bond_dissociation_enthalpy_kcal_per_mol": 96.6}
{"bond": "C-H", "radicals_formed": "CC(=O)[CH]Bc1cccs1 + hydrogen atom, [H]", "bond_dissociation_enthalpy_kcal_per_mol": 90.4}
{"bond": "C-C", "radicals_formed": "methyl radical, [CH3] + O=[C]CBc1cccs1", "bond_dissociation_enthalpy_kcal_per_mol": 84.2}
{"bond": "C-C", "radicals_formed": "acetyl radical, C[C]=O + [CH2]Bc1cccs1", "bond_dissociation_enthalpy_kcal_per_mol": 76.5}

### CC(=O)CCBOC(C)=O

{"bond": "B-O", "radicals_formed": "[BH]CCC(C)=O + CC([O])=O", "bond_dissociation_enthalpy_kcal_per_mol": 134.9}
{"bond": "B-H", "radicals_formed": "CC(=O)CC[B]OC(C)=O + hydrogen atom, [H]", "bond_dissociation_enthalpy_kcal_per_mol": 106.2}
{"bond": "C-B", "radicals_formed": "[CH2]CC(C)=O + [BH]OC(C)=O", "bond_dissociation_enthalpy_kcal_per_mol": 103.4}
{"bond": "C-H", "radicals_formed": "[CH2]C(=O)CCBOC(C)=O + hydrogen atom, [H]", "bond_dissociation_enthalpy_kcal_per_mol": 95.3}
{"bond": "C-H", "radicals_formed": "CC(=O)C[CH]BOC(C)=O + hydrogen atom, [H]", "bond_dissociation_enthalpy_kcal_per_mol": 92.0}
{"bond": "C-C", "radicals_formed": "CC(=O)CCBO[C]=O + methyl radical, [CH3]", "bond_dissociation_enthalpy_kcal_per_mol": 90.4}
{"bond": "C-H", "radicals_formed": "CC(=O)[CH]CBOC(C)=O + hydrogen atom, [H]", "bond_dissociation_enthalpy_kcal_per_mol": 90.0}
{"bond": "C-O", "radicals_formed": "CC(=O)CCB[O] + acetyl radical, C[C]=O", "bond_dissociation_enthalpy_kcal_per_mol": 85.4}
{"bond": "C-C", "radicals_formed": "methyl radical, [CH3] + CC(=O)OBCC[C]=O", "bond_dissociation_enthalpy_kcal_per_mol": 82.6}
{"bond": "C-C", "radicals_formed": "acetyl radical, C[C]=O + [CH2]CBOC(C)=O", "bond_dissociation_enthalpy_kcal_per_mol": 80.8}
{"bond": "C-C", "radicals_formed": "[CH2]C(C)=O + [CH2]BOC(C)=O", "bond_dissociation_enthalpy_kcal_per_mol": 76.2}

### CC(=O)NBCCF

{"bond": "B-N", "radicals_formed": "CC([NH])=O + [BH]CCF", "bond_dissociation_enthalpy_kcal_per_mol": 141.1}
{"bond": "N-H", "radicals_formed": "CC(=O)[N]BCCF + hydrogen atom, [H]", "bond_dissociation_enthalpy_kcal_per_mol": 112.9}
{"bond": "C-F", "radicals_formed": "[CH2]CBNC(C)=O + fluorine atom, [F]", "bond_dissociation_enthalpy_kcal_per_mol": 112.2}
{"bond": "B-H", "radicals_formed": "CC(=O)N[B]CCF + hydrogen atom, [H]", "bond_dissociation_enthalpy_kcal_per_mol": 105.8}
{"bond": "C-B", "radicals_formed": "[BH]NC(C)=O + [CH2]CF", "bond_dissociation_enthalpy_kcal_per_mol": 104.7}
{"bond": "C-N", "radicals_formed": "acetyl radical, C[C]=O + [NH]BCCF", "bond_dissociation_enthalpy_kcal_per_mol": 102.8}
{"bond": "C-H", "radicals_formed": "CC(=O)NBC[CH]F + hydrogen atom, [H]", "bond_dissociation_enthalpy_kcal_per_mol": 98.7}
{"bond": "C-H", "radicals_formed": "[CH2]C(=O)NBCCF + hydrogen atom, [H]", "bond_dissociation_enthalpy_kcal_per_mol": 98.3}
{"bond": "C-H", "radicals_formed": "CC(=O)NB[CH]CF + hydrogen atom, [H]", "bond_dissociation_enthalpy_kcal_per_mol": 93.1}
{"bond": "C-C", "radicals_formed": "methyl radical, [CH3] + O=[C]NBCCF", "bond_dissociation_enthalpy_kcal_per_mol": 89.1}
{"bond": "C-C", "radicals_formed": "[CH2]BNC(C)=O + [CH2]F", "bond_dissociation_enthalpy_kcal_per_mol": 85.6}

### CC(=O)NBCNC(C)=O

{"bond": "B-N", "radicals_formed": "CC([NH])=O + [BH]CNC(C)=O", "bond_dissociation_enthalpy_kcal_per_mol": 140.6}
{"bond": "B-H", "radicals_formed": "CC(=O)N[B]CNC(C)=O + hydrogen atom, [H]", "bond_dissociation_enthalpy_kcal_per_mol": 105.1}
{"bond": "N-H", "radicals_formed": "CC(=O)[N]CBNC(C)=O + hydrogen atom, [H]", "bond_dissociation_enthalpy_kcal_per_mol": 104.3}
{"bond": "C-N", "radicals_formed": "acetyl radical, C[C]=O + CC(=O)NCB[NH]", "bond_dissociation_enthalpy_kcal_per_mol": 102.2}
{"bond": "C-H", "radicals_formed": "[CH2]C(=O)NCBNC(C)=O + hydrogen atom, [H]", "bond_dissociation_enthalpy_kcal_per_mol": 98.5}
{"bond": "C-B", "radicals_formed": "[BH]NC(C)=O + [CH2]NC(C)=O", "bond_dissociation_enthalpy_kcal_per_mol": 95.9}
{"bond": "C-N", "radicals_formed": "CC(=O)NBC[NH] + acetyl radical, C[C]=O", "bond_dissociation_enthalpy_kcal_per_mol": 94.6}
{"bond": "C-C", "radicals_formed": "methyl radical, [CH3] + CC(=O)NCBN[C]=O", "bond_dissociation_enthalpy_kcal_per_mol": 88.4}
{"bond": "C-C", "radicals_formed": "CC(=O)NBCN[C]=O + methyl radical, [CH3]", "bond_dissociation_enthalpy_kcal_per_mol": 88.0}
{"bond": "C-N", "radicals_formed": "[CH2]BNC(C)=O + CC([NH])=O", "bond_dissociation_enthalpy_kcal_per_mol": 87.6}
{"bond": "C-H", "radicals_formed": "CC(=O)NB[CH]NC(C)=O + hydrogen atom, [H]", "bond_dissociation_enthalpy_kcal_per_mol": 80.5}

### CC(=O)OCBN(C)C

{"bond": "B-N", "radicals_formed": "[BH]COC(C)=O + C[N]C", "bond_dissociation_enthalpy_kcal_per_mol": 131.2}
{"bond": "B-H", "radicals_formed": "CC(=O)OC[B]N(C)C + hydrogen atom, [H]", "bond_dissociation_enthalpy_kcal_per_mol": 106.0}
{"bond": "C-B", "radicals_formed": "[CH2]OC(C)=O + [BH]N(C)C", "bond_dissociation_enthalpy_kcal_per_mol": 99.8}
{"bond": "C-H", "radicals_formed": "[CH2]C(=O)OCBN(C)C + hydrogen atom, [H]", "bond_dissociation_enthalpy_kcal_per_mol": 98.5}
{"bond": "C-O", "radicals_formed": "acetyl radical, C[C]=O + CN(C)BC[O]", "bond_dissociation_enthalpy_kcal_per_mol": 96.1}
{"bond": "C-C", "radicals_formed": "methyl radical, [CH3] + CN(C)BCO[C]=O", "bond_dissociation_enthalpy_kcal_per_mol": 94.1}
{"bond": "C-H", "radicals_formed": "[CH2]N(C)BCOC(C)=O + hydrogen atom, [H]", "bond_dissociation_enthalpy_kcal_per_mol": 93.5}
{"bond": "C-N", "radicals_formed": "C[N]BCOC(C)=O + methyl radical, [CH3]", "bond_dissociation_enthalpy_kcal_per_mol": 90.7}
{"bond": "C-H", "radicals_formed": "CC(=O)O[CH]BN(C)C + hydrogen atom, [H]", "bond_dissociation_enthalpy_kcal_per_mol": 88.5}
{"bond": "C-O", "radicals_formed": "CC([O])=O + [CH2]BN(C)C", "bond_dissociation_enthalpy_kcal_per_mol": 80.6}

### CC(C)(C)BCC(=O)O

{"bond": "C-O", "radicals_formed": "CC(C)(C)BC[C]=O + hydroxyl radical, [OH]", "bond_dissociation_enthalpy_kcal_per_mol": 109.1}
{"bond": "O-H", "radicals_formed": "CC(C)(C)BCC([O])=O + hydrogen atom, [H]", "bond_dissociation_enthalpy_kcal_per_mol": 109.0}
{"bond": "B-H", "radicals_formed": "CC(C)(C)[B]CC(=O)O + hydrogen atom, [H]", "bond_dissociation_enthalpy_kcal_per_mol": 104.6}
{"bond": "C-B", "radicals_formed": "[BH]C(C)(C)C + [CH2]C(=O)O", "bond_dissociation_enthalpy_kcal_per_mol": 101.2}
{"bond": "C-B", "radicals_formed": "tert-butyl radical, C[C](C)C + [BH]CC(=O)O", "bond_dissociation_enthalpy_kcal_per_mol": 97.0}
{"bond": "C-H", "radicals_formed": "CC(C)(C)B[CH]C(=O)O + hydrogen atom, [H]", "bond_dissociation_enthalpy_kcal_per_mol": 94.1}
{"bond": "C-C", "radicals_formed": "[CH2]BC(C)(C)C + O=[C]O", "bond_dissociation_enthalpy_kcal_per_mol": 86.9}
{"bond": "C-C", "radicals_formed": "methyl radical, [CH3] + C[C](C)BCC(=O)O", "bond_dissociation_enthalpy_kcal_per_mol": 73.2}